Computed deprotonation enthalpies (gas phase, 298.15 K, from a machine-learned potential, ±0.03 eV)

O=C1CC(CO)CCN1Cl:

ion formed: atom; deprotonation enthalpy (eV)
O=C1[CH-]C(CO)CCN1Cl: C; 15.692
O=C1CC(C[O-])CCN1Cl: O; 15.702

O=C1CC(CO)CCN1[N+](=O)[O-]:

O=C1[CH-]C(CO)CCN1[N+](=O)[O-]: C; 15.162
O=C1CC(C[O-])CCN1[N+](=O)[O-]: O; 15.494

O=C1CC(CO)CCN1c1ccccc1:

O=C1CC(C[O-])CCN1c1ccccc1: O; 15.739
O=C1[CH-]C(CO)CCN1c1ccccc1: C; 15.758

O=C1CC(Cc2ccccc2)CCN1:

O=C1CC(Cc2ccccc2)CC[N-]1: N; 15.793
O=C1[CH-]C(Cc2ccccc2)CCN1: C; 16.151

O=C1CC(Cc2ccccc2)CCN1Cl:

O=C1[CH-]C(Cc2ccccc2)CCN1Cl: C; 15.738

O=C1CC(Cc2ccccc2)CCN1F:

O=C1[CH-]C(Cc2ccccc2)CCN1F: C; 15.698

O=C1CC(Cc2ccccc2)CCN1O:

O=C1CC(Cc2ccccc2)CCN1[O-]: O; 15.677
O=C1[CH-]C(Cc2ccccc2)CCN1O: C; 15.739

O=C1CC(Cc2ccccc2)CCN1S:

O=C1CC(Cc2ccccc2)CCN1[S-]: S; 14.851

O=C1CC(Cl)CCN1:

O=C1CC(Cl)CC[N-]1: N; 15.498

O=C1CC(Cl)CCN1CO:

O=C1CC(Cl)CCN1C[O-]: O; 15.563

O=C1CC(Cl)CCN1O:

O=C1CC(Cl)CCN1[O-]: O; 15.427